Electron affinities of radicals, calculated (isolated molecules, 298.15 K, ±2 kJ/mol):

radical: anion, electron affinity (kJ/mol)
O=C([CH]C(F)(F)F)C=CO: O=C(C=CO)[CH-]C(F)(F)F, 299
[O]C=CC(=O)CC(F)(F)F: O=C(C=C[O-])CC(F)(F)F, 321